# Computed heats of reaction (gas phase, 298.15 K, from a machine-learned potential, ±1 kcal/mol)

reaction: ΔH (kcal/mol) | ΔG (kcal/mol)
- CC(=O)NC(NC(C)=O)NC(=O)c1ccccc1 + C = CC(=O)NC(NC=O)NC(C)=O + Cc1ccccc1: 10.7 | 7.7
- CC(=O)NC(NC(C)=O)NC(=O)c1ccccc1 + O = CC(=O)NC(N)NC(=O)c1ccccc1 + CC(=O)O: 3.7 | 2.6